Calculated conformers (isolated molecules, atoms numbered as in the SMILES, hydrogens last, ±0.1 kcal/mol)

**CNc1c(N)ncc(NN)c1/C=N\[C@@]12CCC[C@@H](O)C[C@@H]1CCS2**

conformer: shape | energy above the lowest (kcal/mol)
- 1: C1-N2-C3-C4 75°; C3-C4-N5-H29 34°; C7-C8-N9-N10 31°; C8-N9-N10-H33 97°; C8-C11-C12-N13 72° | 0.00
- 2: C1-N2-C3-C4 73°; C3-C4-N5-H29 33°; C7-C8-N9-N10 9°; C8-N9-N10-H33 86°; C8-C11-C12-N13 100° | 0.06
- 3: C1-N2-C3-C4 140°; C3-C4-N5-H29 -178°; C7-C8-N9-N10 16°; C8-N9-N10-H33 -157°; C8-C11-C12-N13 94° | 0.32
- 4: C1-N2-C3-C4 67°; C3-C4-N5-H29 35°; C7-C8-N9-N10 -39°; C8-N9-N10-H33 85°; C8-C11-C12-N13 -65° | 2.28
- 5: C1-N2-C3-C4 141°; C3-C4-N5-H29 61°; C7-C8-N9-N10 -175°; C8-N9-N10-H33 150°; C8-C11-C12-N13 95° | 3.56

**CNc1c(N)ncc(NN)c1/C=N\[C@@]12CCC[C@H](O)C[C@@H]1CCS2**

- 1: C1-N2-C3-C4 149°; C3-C4-N5-H29 59°; C7-C8-N9-N10 18°; C8-N9-N10-H33 36°; C8-C11-C12-N13 97° | 0.00
- 2: C1-N2-C3-C4 -151°; C3-C4-N5-H29 -60°; C7-C8-N9-N10 -23°; C8-N9-N10-H33 157°; C8-C11-C12-N13 -82° | 2.76
- 3: C1-N2-C3-C4 163°; C3-C4-N5-H29 -47°; C7-C8-N9-N10 22°; C8-N9-N10-H33 36°; C8-C11-C12-N13 92° | 3.15
- 4: C1-N2-C3-C4 74°; C3-C4-N5-H29 162°; C7-C8-N9-N10 25°; C8-N9-N10-H33 85°; C8-C11-C12-N13 93° | 4.22

**CSc1nccnc1C(=O)CC(=O)CCN1CC[C@@H]2COCS[C@H]21**

- 1: C1-S2-C3-N4 -3°; N7-C8-C9-O10 -170°; C8-C9-C11-C12 160°; C9-C11-C12-O13 129°; C11-C12-C14-C15 -86°; C18 on C19 equatorial; N16 on C24 equatorial | 0.00
- 2: C1-S2-C3-N4 -7°; N7-C8-C9-O10 -167°; C8-C9-C11-C12 86°; C9-C11-C12-O13 134°; C11-C12-C14-C15 -179°; C18 on C19 equatorial; N16 on C24 equatorial | 0.72
- 3: C1-S2-C3-N4 -2°; N7-C8-C9-O10 -175°; C8-C9-C11-C12 65°; C9-C11-C12-O13 21°; C11-C12-C14-C15 86°; C18 on C19 equatorial; N16 on C24 equatorial | 2.34
- 4: C1-S2-C3-N4 -3°; N7-C8-C9-O10 -173°; C8-C9-C11-C12 67°; C9-C11-C12-O13 25°; C11-C12-C14-C15 92° | 4.89
- 5: C1-S2-C3-N4 2°; N7-C8-C9-O10 41°; C8-C9-C11-C12 39°; C9-C11-C12-O13 13°; C11-C12-C14-C15 -151°; C18 on C19 equatorial; N16 on C24 equatorial | 7.63

**CC[C@@H](F)Cc1ccncc1**

- 1: C1-C2-C3-F4 60°; C2-C3-C5-C6 68°; C3-C5-C6-C7 75° | 0.00
- 2: C1-C2-C3-F4 60°; C2-C3-C5-C6 177°; C3-C5-C6-C7 83° | 0.20
- 3: C1-C2-C3-F4 175°; C2-C3-C5-C6 -50°; C3-C5-C6-C7 -65° | 0.39
- 4: C1-C2-C3-F4 -61°; C2-C3-C5-C6 65°; C3-C5-C6-C7 -106° | 0.48
- 5: C1-C2-C3-F4 168°; C2-C3-C5-C6 175°; C3-C5-C6-C7 79° | 0.73